Computed torsional energies (gas phase, the rest relaxed at each angle, atoms numbered as in the SMILES, hydrogens last, ±0.4 kJ/mol)

**O=C(O)[C@@H]1C=CCC1**

O1-C2-C4-C5 angle (degrees)  energy (kJ/mol)
0                            2
15                           2
30                           3
45                           4
60                           4
75                           2
90                           1
105                          0
120                          0
135                          1
150                          3
165                          5
180                          6
195                          5
210                          5
225                          4
240                          5
255                          5
270                          6
285                          6
300                          6
315                          5
330                          4
345                          3

**C[S@@](=O)[C@@H]1CC(=O)N1**

C1-S2-C4-C5 angle (degrees)  energy (kJ/mol)
0                            16
15                           9
30                           3
45                           1
60                           2
75                           5
90                           11
105                          16
120                          16
135                          12
150                          6
165                          3
180                          4
195                          9
210                          14
225                          15
240                          12
255                          6
270                          1
285                          0
300                          5
315                          13
330                          20
345                          21

**N#Cc1ccc(C#CCc2ccncc2)cc1**

C8-C9-C10-C11 angle (degrees)  energy (kJ/mol)
0                              0
15                             0
30                             0
45                             1
60                             1
75                             2
90                             2
105                            2
120                            1
135                            1
150                            0
165                            0
180                            0
195                            0
210                            0
225                            1
240                            1
255                            2
270                            2
285                            2
300                            1
315                            1
330                            0
345                            0